## Reaction energies, computed (gas phase, 298.15 K, machine-learned potential, ±5 kJ/mol)

reaction: reaction enthalpy (kJ/mol) | Gibbs energy of reaction (kJ/mol)
CC(C)(C)c1ccc2nncnc2c1C=Cc1ccccc1 + Br -> CC(C)(C)c1ccc2nncnc2c1C(Br)Cc1ccccc1: -48.5 | -0.5
CC(C)(C)c1ccc2nncnc2c1C=Cc1ccccc1 + ClCl -> CC(C)(C)c1ccc2nncnc2c1C=Cc1ccccc1Cl + Cl: -121.4 | -117.3
CC(C)(C)c1ccc2nncnc2c1C=Cc1ccccc1 + O -> CC(C)(C)c1ccc2nncnc2c1C(O)Cc1ccccc1: -31.0 | 20.5
CC(C)(C)c1ccc2nncnc2c1C=Cc1ccccc1 + Cl -> CC(C)(C)c1ccc2nncnc2c1CC(Cl)c1ccccc1: -51.8 | -1.2
CC(C)(C)c1ccc2nncnc2c1C=Cc1ccccc1 + O[N+](=O)[O-] -> CC(C)(C)c1ccc2nncnc2c1C=Cc1ccc([N+](=O)[O-])cc1 + O: -128.6 | -121.4
CC(C)(C)c1ccc2nncnc2c1C=Cc1ccccc1 + C=CC=C -> CC(C)(C)c1ccc2nncnc2c1C1CC=CCC1c1ccccc1: -145.3 | -77.5
CC(C)(C)c1ccc2nncnc2c1C=Cc1ccccc1 + Cl -> CC(C)(C)c1ccc2nncnc2c1C(Cl)Cc1ccccc1: -41.5 | 7.3
CC(C)(C)c1ccc2nncnc2c1C=Cc1ccccc1 + Br -> CC(C)(C)c1ccc2nncnc2c1CC(Br)c1ccccc1: -57.6 | -8.5